Calculated forces (±0.009 eV/Å), one bond to hydrogen stretched or pressed. Atoms in the order of the SMILES, hydrogens last

molecule,bond,relaxed length (Å),length (Å),"force on H, away from its neighbour (eV/Å)",energy above the relaxed shape (eV)
O=C(O)C/C(=N\O)B(O)O,C4–H13,1.088,1.197,-2.659,0.160
C#CC[C@@H]1C[C@H]1/C=C/CC#N,C6–H18,1.083,1.299,-4.055,0.538
C=C[C@@H](CC(C)=O)OC/C=C\[N+](=O)[O-],C1–H16,1.082,0.996,3.881,0.155
C[S@@](=O)[C@@H](CC=O)Cc1ccc(Cl)cc1,C11–H26,1.080,1.297,-4.235,0.560